Conformers of CNc1c(C)cccc1[C@@H](O)P(C)C, computed (gas phase, atoms numbered as in the SMILES, hydrogens last, ±0.4 kJ/mol)

conformer  shape                                                                                                          energy above the lowest (kJ/mol)
1          C1-N2-C3-C4 66°; C8-C9-C10-O11 129°; C9-C10-O11-H26 -51°; C9-C10-P12-C13 64°; hydrogen bond N2-H···O11 2.09 Å  0.0
2          C1-N2-C3-C4 87°; C8-C9-C10-O11 142°; C9-C10-O11-H26 38°; C9-C10-P12-C13 68°                                    0.8
3          C1-N2-C3-C4 79°; C8-C9-C10-O11 -20°; C9-C10-O11-H26 -51°; C9-C10-P12-C13 -171°                                 6.4
4          C1-N2-C3-C4 -84°; C8-C9-C10-O11 161°; C9-C10-O11-H26 37°; C9-C10-P12-C13 -174°                                 7.3
5          C1-N2-C3-C4 87°; C8-C9-C10-O11 173°; C9-C10-O11-H26 -6°; C9-C10-P12-C13 -178°                                  10.6